# Enthalpies of isomers of C11H19ClF3O2P (computed, gas phase, 298.15 K, from a machine-learned potential, ±0.3 kcal/mol)

{"isomer": "CCO[C@]1(C)C[C@@](P(C)C)(C(F)(F)F)O[C@@]1(C)Cl", "enthalpy_above_the_lowest_of_these_kcal_per_mol": 0.0}
{"isomer": "CCO[C@]1(C)C[C@](P(C)C)(C(F)(F)F)O[C@@]1(C)Cl", "enthalpy_above_the_lowest_of_these_kcal_per_mol": 0.6}
{"isomer": "CCO[C@]1(C)C[C@](P(C)C)(C(F)(F)F)O[C@]1(C)Cl", "enthalpy_above_the_lowest_of_these_kcal_per_mol": 2.2}
{"isomer": "CCO[C@]1(C)C[C@@](P(C)C)(C(F)(F)F)O[C@]1(C)Cl", "enthalpy_above_the_lowest_of_these_kcal_per_mol": 2.5}